Computed positions (nm), relaxed molecules. Atoms in no particular order

Positions:
H1 -0.0484 0.2783 -0.1515
C2 -0.1182 0.1735 0.0232
H3 0.1983 -0.3770 -0.1267
C4 -0.3355 0.0735 0.0587
H5 0.2712 -0.4105 0.0306
C6 0.1925 -0.1042 -0.1045
H7 0.2830 -0.1637 0.0769
H8 0.3724 -0.2065 -0.0689
H9 0.1263 -0.0656 -0.2742
C10 0.1329 0.0066 -0.0524
O11 0.1824 -0.1362 -0.2328
O12 0.0395 0.0741 -0.2573
C13 0.0557 0.0951 -0.1362
H14 -0.0150 0.2347 0.2008
C15 0.2093 -0.3403 -0.0249
C16 -0.2058 0.1476 0.2472
H17 -0.4000 0.0580 0.2632
H18 0.1107 -0.3376 0.0212
H19 -0.4254 0.0289 0.0186
C20 0.2728 -0.2014 -0.0247
C21 -0.2345 0.1150 -0.0271
C22 -0.0089 0.2158 -0.0717
H23 0.1427 0.0277 0.0529
C24 -0.1047 0.1891 0.1609
H25 -0.2455 0.1020 -0.1341
C26 -0.3214 0.0899 0.1963
H27 -0.1941 0.1608 0.3538
H28 0.0674 0.2720 -0.0174

Bonds of each atom but hydrogen, with their lengths:
C2: C21 0.1396, C22 0.1508, C24 0.1392
C4: H19 0.1081, C21 0.1389, C26 0.1393
C6: C10 0.1362, O11 0.1326, C20 0.1492
C10: C6 0.1362, C13 0.1443, H23 0.1078
O11: C6 0.1326, H9 0.0992
O12: C13 0.1240
C13: C10 0.1443, O12 0.1240, C22 0.1513
C15: H3 0.1088, H5 0.1088, H18 0.1089, C20 0.1527
C16: C24 0.1393, C26 0.1389, H27 0.1080
C20: C6 0.1492, H7 0.1088, H8 0.1091, C15 0.1527
C21: C2 0.1396, C4 0.1389, H25 0.1083
C22: H1 0.1088, C2 0.1508, C13 0.1513, H28 0.1092
C24: C2 0.1392, H14 0.1082, C16 0.1393
C26: C4 0.1393, C16 0.1389, H17 0.1080

Double bonds: C6=C10, O12=C13
Aromatic bonds: C2:C21, C2:C24, C4:C21, C4:C26, C16:C24, C16:C26

SMILES: CC/C(O)=C/C(=O)Cc1ccccc1

Atoms in the order of the SMILES: C15, C20, C6, O11, C10, C13, O12, C22, C2, C24, C16, C26, C4, C21

Positions:
C1 0.2398 -0.0422 -0.0978
C2 0.1104 -0.2186 -0.2684
N3 0.0038 0.1612 0.1797
C4 -0.3361 0.2191 0.1264
H5 0.2903 0.0266 -0.0316
C6 -0.2374 0.1570 0.2255
C7 0.0383 -0.1482 -0.1741
H8 -0.3647 0.1478 0.0491
H9 0.0621 -0.2880 -0.3357
H10 0.4202 -0.0975 -0.1980
H11 -0.2924 0.2888 0.3860
C12 -0.1071 0.0195 0.0436
H13 0.4773 -0.1571 -0.4111
H14 0.4815 -0.3261 -0.4656
C15 0.0251 0.0155 0.0117
H16 -0.1874 -0.0357 -0.0015
O17 0.0931 0.0995 0.0919
H18 0.5017 -0.2885 -0.2932
C19 -0.3011 0.0339 0.2907
H20 -0.0687 -0.1626 -0.1677
H21 -0.3913 0.0629 0.3445
C22 -0.2018 0.2591 0.3332
C23 0.4510 -0.2599 -0.3854
C24 0.3136 -0.1128 -0.1925
H25 -0.1315 0.2174 0.4051
C26 -0.1145 0.1133 0.1504
O27 0.3108 -0.2751 -0.3736
C28 0.2488 -0.2014 -0.2780
H29 -0.1561 0.3478 0.2897
H30 -0.2322 -0.0126 0.3612
H31 -0.3287 -0.0406 0.2160
C32 0.1020 -0.0587 -0.0873
H33 -0.2925 0.3064 0.0780
H34 -0.4264 0.2503 0.1789

Bonds of each atom but hydrogen, with their lengths:
C1: H5 0.1080, C24 0.1393, C32 0.1392
C2: C7 0.1380, H9 0.1081, C28 0.1398
N3: O17 0.1396, C26 0.1309
C4: C6 0.1530, H8 0.1090, H33 0.1089, H34 0.1090
C6: C4 0.1530, C19 0.1532, C22 0.1526, C26 0.1505
C7: C2 0.1380, H20 0.1082, C32 0.1400
C12: C15 0.1361, H16 0.1074, C26 0.1423
C15: C12 0.1361, O17 0.1346, C32 0.1457
O17: N3 0.1396, C15 0.1346
C19: C6 0.1532, H21 0.1090, H30 0.1090, H31 0.1091
C22: C6 0.1526, H11 0.1090, H25 0.1089, H29 0.1089
C23: H13 0.1092, H14 0.1084, H18 0.1090, O27 0.1415
C24: C1 0.1393, H10 0.1078, C28 0.1391
C26: N3 0.1309, C6 0.1505, C12 0.1423
O27: C23 0.1415, C28 0.1357
C28: C2 0.1398, C24 0.1391, O27 0.1357
C32: C1 0.1392, C7 0.1400, C15 0.1457

Aromatic bonds: C1:C24, C1:C32, C2:C7, C2:C28, N3:O17, N3:C26, C7:C32, C12:C15, C12:C26, C15:O17, C24:C28

SMILES: COc1ccc(-c2cc(C(C)(C)C)no2)cc1

Atoms in the order of the SMILES: C23, O27, C28, C24, C1, C32, C15, C12, C26, C6, C22, C4, C19, N3, O17, C7, C2